## Calculated bond lengths and angles (gas phase, atoms numbered as in the SMILES, hydrogens last)

### C=C(/C=C/c1ccccc1)CC

| bond | length (Å) |
| --- | --- |
| C1=C2 | 1.343 |
| C2-C3 | 1.461 |
| C3=C4 | 1.344 |
| C4-C5 | 1.465 |
| C5:C6 | 1.401 |
| C6:C7 | 1.387 |
| C7:C8 | 1.393 |
| C8:C9 | 1.389 |
| C9:C10 | 1.390 |
| C2-C11 | 1.506 |
| C11-C12 | 1.520 |
| C10:C5 | 1.398 |

| angle | value (degrees) |
| --- | --- |
| C1-C2-C3 | 119.0 |
| C1-C2-C11 | 122.9 |
| C3-C2-C11 | 118.1 |
| C2-C3-C4 | 125.1 |
| C3-C4-C5 | 126.2 |
| C4-C5-C6 | 123.2 |
| C4-C5-C10 | 118.7 |
| C6-C5-C10 | 118.1 |
| C5-C6-C7 | 120.7 |
| C6-C7-C8 | 120.4 |
| C7-C8-C9 | 119.5 |
| C8-C9-C10 | 120.0 |
| C9-C10-C5 | 121.2 |
| C2-C11-C12 | 115.5 |

### C=C(/C=C\c1ccccc1)CC

| bond | length (Å) |
| --- | --- |
| C1=C2 | 1.342 |
| C2-C3 | 1.472 |
| C3=C4 | 1.345 |
| C4-C5 | 1.474 |
| C5:C6 | 1.398 |
| C6:C7 | 1.389 |
| C7:C8 | 1.391 |
| C8:C9 | 1.391 |
| C9:C10 | 1.390 |
| C2-C11 | 1.507 |
| C11-C12 | 1.527 |
| C10:C5 | 1.397 |

| angle | value (degrees) |
| --- | --- |
| C1-C2-C3 | 117.9 |
| C1-C2-C11 | 120.2 |
| C3-C2-C11 | 121.8 |
| C2-C3-C4 | 130.6 |
| C3-C4-C5 | 128.8 |
| C4-C5-C6 | 119.9 |
| C4-C5-C10 | 121.4 |
| C6-C5-C10 | 118.6 |
| C5-C6-C7 | 120.8 |
| C6-C7-C8 | 120.1 |
| C7-C8-C9 | 119.6 |
| C8-C9-C10 | 120.2 |
| C9-C10-C5 | 120.7 |
| C2-C11-C12 | 112.5 |

### C=C(/C=C\c1ccccc1)CC(=O)O

| bond | length (Å) |
| --- | --- |
| C1=C2 | 1.342 |
| C2-C3 | 1.465 |
| C3=C4 | 1.343 |
| C4-C5 | 1.479 |
| C5:C6 | 1.396 |
| C6:C7 | 1.391 |
| C7:C8 | 1.390 |
| C8:C9 | 1.392 |
| C9:C10 | 1.389 |
| C2-C11 | 1.502 |
| C11-C12 | 1.508 |
| C12=O13 | 1.201 |
| C12-O14 | 1.349 |
| C10:C5 | 1.398 |

| angle | value (degrees) |
| --- | --- |
| C1-C2-C3 | 118.4 |
| C1-C2-C11 | 119.3 |
| C3-C2-C11 | 122.3 |
| C2-C3-C4 | 130.7 |
| C3-C4-C5 | 128.8 |
| C4-C5-C6 | 121.2 |
| C4-C5-C10 | 120.0 |
| C6-C5-C10 | 118.7 |
| C5-C6-C7 | 120.7 |
| C6-C7-C8 | 120.1 |
| C7-C8-C9 | 119.7 |
| C8-C9-C10 | 120.2 |
| C9-C10-C5 | 120.6 |
| C2-C11-C12 | 113.7 |

### C=C(/C=C/c1ccccc1)S(C)(=O)=O

| bond | length (Å) |
| --- | --- |
| C1=C2 | 1.340 |
| C2-C3 | 1.459 |
| C3=C4 | 1.344 |
| C4-C5 | 1.465 |
| C5:C6 | 1.400 |
| C6:C7 | 1.387 |
| C7:C8 | 1.393 |
| C8:C9 | 1.389 |
| C9:C10 | 1.390 |
| C2-S11 | 1.779 |
| S11-C12 | 1.767 |
| S11=O13 | 1.435 |
| S11=O14 | 1.432 |
| C10:C5 | 1.398 |

| angle | value (degrees) |
| --- | --- |
| C1-C2-C3 | 123.1 |
| C1-C2-S11 | 116.1 |
| C3-C2-S11 | 120.8 |
| C2-C3-C4 | 127.2 |
| C3-C4-C5 | 125.1 |
| C4-C5-C6 | 123.2 |
| C4-C5-C10 | 118.4 |
| C6-C5-C10 | 118.4 |
| C5-C6-C7 | 120.7 |
| C6-C7-C8 | 120.3 |
| C7-C8-C9 | 119.6 |
| C8-C9-C10 | 120.0 |
| C9-C10-C5 | 121.0 |
| C2-S11-C12 | 103.0 |

### C=C(/C=C\c1ccccc1)S(C)(=O)=O

| bond | length (Å) |
| --- | --- |
| C1=C2 | 1.334 |
| C2-C3 | 1.470 |
| C3=C4 | 1.342 |
| C4-C5 | 1.474 |
| C5:C6 | 1.398 |
| C6:C7 | 1.388 |
| C7:C8 | 1.392 |
| C8:C9 | 1.390 |
| C9:C10 | 1.390 |
| C2-S11 | 1.774 |
| S11-C12 | 1.767 |
| S11=O13 | 1.433 |
| S11=O14 | 1.435 |
| C10:C5 | 1.397 |

| angle | value (degrees) |
| --- | --- |
| C1-C2-C3 | 127.0 |
| C1-C2-S11 | 117.4 |
| C3-C2-S11 | 115.4 |
| C2-C3-C4 | 126.8 |
| C3-C4-C5 | 128.3 |
| C4-C5-C6 | 122.4 |
| C4-C5-C10 | 119.0 |
| C6-C5-C10 | 118.6 |
| C5-C6-C7 | 120.7 |
| C6-C7-C8 | 120.2 |
| C7-C8-C9 | 119.6 |
| C8-C9-C10 | 120.0 |
| C9-C10-C5 | 120.8 |
| C2-S11-C12 | 102.9 |

### C=C(/C=C/c1ccccc1)[S@](C)=O

| bond | length (Å) |
| --- | --- |
| C1=C2 | 1.338 |
| C2-C3 | 1.454 |
| C3=C4 | 1.345 |
| C4-C5 | 1.464 |
| C5:C6 | 1.400 |
| C6:C7 | 1.386 |
| C7:C8 | 1.393 |
| C8:C9 | 1.389 |
| C9:C10 | 1.390 |
| C2-S11 | 1.801 |
| S11-C12 | 1.801 |
| S11=O13 | 1.480 |
| C10:C5 | 1.398 |

| angle | value (degrees) |
| --- | --- |
| C1-C2-C3 | 124.4 |
| C1-C2-S11 | 116.1 |
| C3-C2-S11 | 119.4 |
| C2-C3-C4 | 125.4 |
| C3-C4-C5 | 125.9 |
| C4-C5-C6 | 123.0 |
| C4-C5-C10 | 118.7 |
| C6-C5-C10 | 118.3 |
| C5-C6-C7 | 120.7 |
| C6-C7-C8 | 120.4 |
| C7-C8-C9 | 119.6 |
| C8-C9-C10 | 120.0 |
| C9-C10-C5 | 121.1 |
| C2-S11-C12 | 95.7 |